**Electron affinities of radicals, computed (isolated molecules, 298.15 K, machine-learned potential, ±0.02 eV)**

| radical | anion | electron affinity (eV) |
| --- | --- | --- |
| [NH]NC1CNCSC1 | [NH-]NC1CNCSC1 | 0.381 |
| N[N]C1CNCSC1 | N[N-]C1CNCSC1 | 0.512 |